Molecules relaxed and distorted: calculated positions (Å); atoms in the order of the SMILES, hydrogens last

C=CC/C(C)=C/c1ccc([N+](=O)[O-])cc1

Relaxed:
C1: at (-2.058, 0.442, 4.445)
C2: at (-2.003, -0.169, 3.264)
C3: at (-0.801, -0.907, 2.747)
C4: at (-0.255, -0.281, 1.487)
C5: at (0.236, 1.129, 1.634)
C6: at (-0.214, -0.998, 0.352)
C7: at (0.268, -0.562, -0.967)
C8: at (0.972, -1.475, -1.763)
C9: at (1.445, -1.122, -3.017)
C10: at (1.193, 0.160, -3.481)
N11: at (1.682, 0.543, -4.808)
O12: at (1.451, 1.681, -5.192)
O13: at (2.294, -0.297, -5.452)
C14: at (0.478, 1.084, -2.737)
C15: at (0.017, 0.715, -1.481)
H16: at (-1.212, 0.428, 5.121)
H17: at (-2.947, 0.963, 4.771)
H18: at (-2.864, -0.138, 2.605)
H19: at (-0.026, -0.900, 3.518)
H20: at (-1.065, -1.947, 2.547)
H21: at (0.724, 1.246, 2.603)
H22: at (-0.593, 1.838, 1.617)
H23: at (0.940, 1.402, 0.852)
H24: at (-0.533, -2.033, 0.402)
H25: at (1.158, -2.471, -1.385)
H26: at (1.997, -1.814, -3.633)
H27: at (0.285, 2.064, -3.145)
H28: at (-0.567, 1.417, -0.906)

0.516 eV higher:
C1: at (-2.070, 0.483, 4.422)
C2: at (-1.988, -0.179, 3.271)
C3: at (-0.802, -0.887, 2.754)
C4: at (-0.238, -0.227, 1.487)
C5: at (0.210, 1.142, 1.636)
C6: at (-0.223, -0.974, 0.351)
C7: at (0.264, -0.558, -0.986)
C8: at (0.942, -1.470, -1.740)
C9: at (1.426, -1.157, -3.047)
C10: at (1.198, 0.131, -3.500)
N11: at (1.730, 0.581, -4.814)
O12: at (1.464, 1.724, -5.157)
O13: at (2.314, -0.288, -5.461)
C14: at (0.488, 1.112, -2.738)
C15: at (0.029, 0.690, -1.484)
H16: at (-1.197, 0.430, 5.129)
H17: at (-2.954, 0.977, 4.740)
H18: at (-2.854, -0.103, 2.590)
H19: at (-0.038, -0.910, 3.542)
H20: at (-1.063, -1.917, 2.559)
H21: at (0.711, 1.259, 2.597)
H22: at (-0.567, 1.824, 1.619)
H23: at (0.929, 1.396, 0.836)
H24: at (-0.523, -2.028, 0.391)
H25: at (1.139, -2.526, -1.368)
H26: at (1.981, -1.821, -3.644)
H27: at (0.296, 2.057, -3.134)
H28: at (-0.553, 1.406, -0.892)

Cc1ccc(C2=C[C@@H](c3ccccc3)C2)cc1

Relaxed:
C1: at (5.840, 0.692, -0.345)
C2: at (4.375, 0.499, -0.081)
C3: at (3.772, -0.748, -0.223)
C4: at (2.416, -0.922, 0.040)
C5: at (1.627, 0.150, 0.453)
C6: at (0.211, -0.045, 0.726)
C7: at (-0.812, 0.748, 1.098)
C8: at (-1.826, -0.377, 1.153)
C9: at (-3.010, -0.298, 0.234)
C10: at (-2.867, 0.166, -1.076)
C11: at (-3.956, 0.215, -1.936)
C12: at (-5.213, -0.197, -1.498)
C13: at (-5.368, -0.657, -0.196)
C14: at (-4.272, -0.706, 0.661)
C15: at (-0.639, -1.299, 0.693)
C16: at (2.231, 1.405, 0.595)
C17: at (3.579, 1.573, 0.331)
H18: at (6.010, 1.549, -0.996)
H19: at (6.274, -0.186, -0.818)
H20: at (6.381, 0.876, 0.584)
H21: at (4.367, -1.592, -0.544)
H22: at (1.965, -1.899, -0.078)
H23: at (-0.908, 1.808, 1.294)
H24: at (-2.163, -0.613, 2.164)
H25: at (-1.893, 0.495, -1.417)
H26: at (-3.828, 0.575, -2.947)
H27: at (-6.062, -0.156, -2.165)
H28: at (-6.340, -0.976, 0.154)
H29: at (-4.398, -1.064, 1.676)
H30: at (-0.364, -2.083, 1.399)
H31: at (-0.790, -1.733, -0.296)
H32: at (1.634, 2.249, 0.917)
H33: at (4.029, 2.551, 0.447)

0.814 eV higher:
C1: at (5.827, 0.653, -0.309)
C2: at (4.380, 0.506, -0.114)
C3: at (3.748, -0.710, -0.237)
C4: at (2.362, -0.915, 0.056)
C5: at (1.657, 0.138, 0.438)
C6: at (0.215, -0.060, 0.725)
C7: at (-0.835, 0.754, 1.078)
C8: at (-1.788, -0.395, 1.144)
C9: at (-3.039, -0.287, 0.247)
C10: at (-2.846, 0.156, -1.091)
C11: at (-3.977, 0.221, -1.938)
C12: at (-5.238, -0.192, -1.490)
C13: at (-5.354, -0.649, -0.226)
C14: at (-4.266, -0.712, 0.664)
C15: at (-0.621, -1.295, 0.738)
C16: at (2.269, 1.359, 0.560)
C17: at (3.584, 1.579, 0.364)
H18: at (5.978, 1.544, -0.998)
H19: at (6.275, -0.222, -0.812)
H20: at (6.367, 0.876, 0.576)
H21: at (4.363, -1.594, -0.563)
H22: at (1.956, -1.888, -0.108)
H23: at (-0.923, 1.821, 1.268)
H24: at (-2.194, -0.587, 2.160)
H25: at (-1.838, 0.486, -1.403)
H26: at (-3.842, 0.573, -2.962)
H27: at (-6.075, -0.203, -2.203)
H28: at (-6.357, -0.970, 0.167)
H29: at (-4.402, -1.055, 1.687)
H30: at (-0.350, -2.046, 1.412)
H31: at (-0.792, -1.735, -0.289)
H32: at (1.628, 2.229, 0.915)
H33: at (4.043, 2.548, 0.450)

C=CC[C@@H]1C[C@H]1/C=C\C(=C)C

6.980 eV higher:
C1: at (-2.319, 0.964, 0.410)
C2: at (-2.111, 1.835, -0.389)
C3: at (-0.632, 2.465, -0.457)
C4: at (0.361, 1.945, 0.178)
C5: at (1.668, 1.889, -0.109)
C6: at (0.889, 0.661, -0.127)
C7: at (1.263, -0.309, 1.124)
C8: at (0.985, -1.611, 1.064)
C9: at (0.367, -2.541, 0.180)
C10: at (0.225, -3.762, 0.717)
C11: at (-0.050, -2.143, -1.071)
H12: at (-1.605, 0.508, 1.045)
H13: at (-3.351, 0.542, 0.672)
H14: at (-2.814, 2.448, -0.862)
H15: at (-0.469, 2.420, -1.721)
H16: at (-0.746, 3.753, -0.537)
H17: at (0.252, 2.063, 1.406)
H18: at (2.637, 2.008, 0.521)
H19: at (1.922, 2.301, -1.105)
H20: at (0.489, 0.225, -0.969)
H21: at (1.786, 0.247, 1.758)
H22: at (1.527, -2.096, 2.021)
H23: at (0.584, -4.009, 1.516)
H24: at (-0.254, -4.519, -0.040)
H25: at (-0.597, -2.986, -1.629)
H26: at (0.640, -1.813, -1.689)
H27: at (-0.938, -1.263, -0.968)

Relaxed:
C1: at (-2.339, 0.941, 0.436)
C2: at (-2.081, 1.972, -0.368)
C3: at (-0.728, 2.585, -0.593)
C4: at (0.363, 2.016, 0.268)
C5: at (1.770, 1.967, -0.235)
C6: at (0.974, 0.686, -0.120)
C7: at (1.313, -0.255, 0.959)
C8: at (1.069, -1.572, 1.085)
C9: at (0.398, -2.516, 0.190)
C10: at (0.265, -3.790, 0.595)
C11: at (-0.143, -2.093, -1.146)
H12: at (-1.561, 0.453, 1.008)
H13: at (-3.345, 0.560, 0.539)
H14: at (-2.898, 2.421, -0.922)
H15: at (-0.455, 2.458, -1.646)
H16: at (-0.798, 3.666, -0.439)
H17: at (0.242, 2.170, 1.334)
H18: at (2.573, 2.112, 0.474)
H19: at (1.964, 2.345, -1.228)
H20: at (0.608, 0.284, -1.050)
H21: at (1.819, 0.213, 1.799)
H22: at (1.413, -2.025, 2.009)
H23: at (0.647, -4.114, 1.553)
H24: at (-0.229, -4.527, -0.024)
H25: at (-0.613, -2.939, -1.643)
H26: at (0.654, -1.722, -1.791)
H27: at (-0.883, -1.300, -1.043)